## Enthalpies of isomers, calculated (isolated molecules, 298.15 K)

### C13H23N3 (±0.7 kcal/mol)

isomer,ΔH relative to the lowest isomer listed (kcal/mol)
C#C[C@@H]1C[C@H](CN)[C@@H](C)[C@H]2CCN[C@@H]2CN1,48.6
CN(C)C1(CCCc2cc[nH]n2)CCCC1,13.8
C1CCC(/N=N/[C@@]23CCCC[C@@H]2CCN3)C1,11.7
CN(C)[C@@H]1CC[C@@H](NC#N)[C@@H]2CCC[C@H]2C1,11.5
C=C[C@@H](C)c1cn(C(C)(C)CCC)nc1N,5.6
CC(C)[C@@H]1CCCC[C@H]1[C@@H](C)c1cn[nH]n1,0.0

### C5H13NO4S2 (±0.5 kcal/mol)

isomer,ΔH relative to the lowest isomer listed (kcal/mol)
CS(=O)(=O)CC(N)CS(C)(=O)=O,1.0
CCCS(=O)(=O)NCS(C)(=O)=O,0.0

### C9H14NO2P (±0.6 kcal/mol)

isomer,ΔH relative to the lowest isomer listed (kcal/mol)
COc1ccc(NO)cc1P(C)C,62.0
CP(C)CN(C=O)Cc1ccco1,29.7
C=C/C=C(\NC(C)=O)C(=O)P(C)C,27.9
C=C[C@@H](CC#N)OC(=O)CP(C)C,25.5
COc1ccc(P(C)C)c(CO)n1,22.2
CP(C)CC(=O)NCc1ccco1,18.2
COc1nc(O)cc(C)c1P(C)C,10.3
C=C(C)[C@@H]1C(=O)NC(=O)[C@H]1P(C)C,0.0

### C10H18N2 (±0.5 kcal/mol)

isomer,ΔH relative to the lowest isomer listed (kcal/mol)
CN(C)[C@@H]1[C@H](C#N)[C@H]1C(C)(C)C,41.6
C1C[C@@H]2CNC[C@H]3CC[C@@]23CN1,35.6
CC(C)(C)C[C@@](N)(C#N)C1CC1,35.6
CN(/C=C/CC#N)CC(C)(C)C,33.3
C1C[C@@H]2C[C@@H]3CC[C@@H]3N[C@H]2CN1,33.1
C1CC[C@@]23NCNC[C@@H]2C[C@H]3C1,31.9
CC(C)(C)N1CCC(C#N)CC1,19.0
C1C[C@@H]2[C@@H](CN1)C[C@H]1CCN[C@H]12,18.5
CC(C)n1nccc1C(C)(C)C,18.0
CC(C)c1cnn(C(C)(C)C)c1,17.0
CC(C)[C@@H]1CC[C@@H](N)[C@H](C#N)C1,7.4
CC(C)c1nc(C(C)(C)C)c[nH]1,0.0

### C9H11BrClNO3S (±0.3 kcal/mol)

isomer,ΔH relative to the lowest isomer listed (kcal/mol)
Cl[C@@H](Nc1ccoc1)O[C@H]1CSCO[C@H]1Br,0.5
Cl[C@@H](Nc1ccoc1)O[C@H]1CSCO[C@@H]1Br,0.2
Cl[C@@H](Nc1ccoc1)O[C@@H]1CSCO[C@@H]1Br,0.2
Cl[C@@H](Nc1ccoc1)O[C@@H]1CSCO[C@H]1Br,0.0

### C11H21NO (±0.2 kcal/mol)

isomer,ΔH relative to the lowest isomer listed (kcal/mol)
CC(C)(C)N1COCC[C@@H]2CC[C@@H]21,2.1
CC(C)(C)N1COCC[C@@H]2CC[C@H]21,0.0

### C13H17N3O2 (±0.3 kcal/mol)

isomer,ΔH relative to the lowest isomer listed (kcal/mol)
O=C(N[C@@H]1C[C@H]2CCOC[C@@H]2C1)c1cccnn1,6.4
O=C(N[C@@H]1C[C@@H]2CCOC[C@H]2C1)c1cccnn1,0.9
O=C(N[C@@H]1C[C@H]2CCOC[C@H]2C1)c1cccnn1,0.3
O=C(N[C@H]1C[C@H]2CCOC[C@H]2C1)c1cccnn1,0.0

### C5H12OSSi (±0.18 kcal/mol)

isomer,ΔH relative to the lowest isomer listed (kcal/mol)
C[Si](C)(C)[C@@H]1O[C@@H]1S,0.8
C[Si](C)(C)[C@@H]1O[C@H]1S,0.0